# Computed heats of reaction (isolated molecules, 298.15 K, ±0.5 kcal/mol)

| reaction | type | reaction enthalpy (kcal/mol) |
| --- | --- | --- |
| CC(C#N)=NO + methane (C) ⇌ hydrogen cyanide (C#N) + CC(C)=NO | exchange of groups with methane | 3.2 |
| CC(C)(C)CC=NO + chlorine (ClCl) ⇌ CC(C)(CCl)CC=NO + hydrogen chloride (Cl) | chlorination of a saturated carbon | -28.9 |
| CC(C)=NO + chlorine (ClCl) ⇌ CC(CCl)=NO + hydrogen chloride (Cl) | chlorination of a saturated carbon | -26.5 |